# Enthalpies of homolysis, calculated (isolated molecules, 298.15 K, ±2 kJ/mol)

## CCC1CC(S)C(=O)O1

bond	radicals formed	enthalpy of homolysis (kJ/mol)
C-H	[CH2]CC1CC(S)C(=O)O1 + [H]	426.7
C-H	C[CH]C1CC(S)C(=O)O1 + [H]	417.9
C-H	CCC1[CH]C(S)C(=O)O1 + [H]	415.0
C-H	CC[C]1CC(S)C(=O)O1 + [H]	406.1
C-C	[CH3] + [CH2]C1CC(S)C(=O)O1	382.0
C-C	[CH2]C + O=C1O[CH]CC1S	377.3
S-H	CCC1CC([S])C(=O)O1 + [H]	370.8
C-H	CCC1C[C](S)C(=O)O1 + [H]	351.4
C-S	CCC1C[CH]C(=O)O1 + [SH]	287.2

## COC(C)=NCC#N

bond	radicals formed	enthalpy of homolysis (kJ/mol)
C-C	[CH2]N=C(C)OC + [C]#N	450.5
C-H	[CH2]OC(C)=NCC#N + [H]	416.9
C-O	C[O] + C[C]=NCC#N	410.5
C-C	CO[C]=NCC#N + [CH3]	404.9
C-H	[CH2]C(=NCC#N)OC + [H]	404.1
C-H	COC(C)=N[CH]C#N + [H]	345.5
C-O	[CH3] + CC([O])=NCC#N	313.8
C-N	COC(C)=[N] + [CH2]C#N	298.3